## Effects of one substituent, calculated (gas phase, 298.15 K, ±0.5 kcal/mol)

### Bond dissociation enthalpy

{"substituent": "dimethylamino", "molecule": "CSCOc1cccc(N(C)C)c1", "product": "CSC[O] + CN(C)c1c[c]ccc1", "bond_dissociation_enthalpy_kcal_per_mol": 99.4}
{"substituent": "cyclopropyl", "molecule": "CSCOc1cccc(C2CC2)c1", "product": "CSC[O] + [c]1cccc(C2CC2)c1", "bond_dissociation_enthalpy_kcal_per_mol": 99.5}
{"substituent": "benzyl", "molecule": "CSCOc1cccc(Cc2ccccc2)c1", "product": "CSC[O] + [c]1cccc(Cc2ccccc2)c1", "bond_dissociation_enthalpy_kcal_per_mol": 99.5}
{"substituent": "tert-butyl", "molecule": "CSCOc1cccc(C(C)(C)C)c1", "product": "CSC[O] + CC(C)(C)c1c[c]ccc1", "bond_dissociation_enthalpy_kcal_per_mol": 99.7}
{"substituent": "bromo", "molecule": "CSCOc1cccc(Br)c1", "product": "CSC[O] + Brc1c[c]ccc1", "bond_dissociation_enthalpy_kcal_per_mol": 99.7}
{"substituent": "chloro", "molecule": "CSCOc1cccc(Cl)c1", "product": "CSC[O] + Clc1c[c]ccc1", "bond_dissociation_enthalpy_kcal_per_mol": 99.7}
{"substituent": "fluoro", "molecule": "CSCOc1cccc(F)c1", "product": "CSC[O] + Fc1c[c]ccc1", "bond_dissociation_enthalpy_kcal_per_mol": 99.7}
{"substituent": "vinyl", "molecule": "C=Cc1cccc(OCSC)c1", "product": "C=Cc1c[c]ccc1 + CSC[O]", "bond_dissociation_enthalpy_kcal_per_mol": 99.8}
{"substituent": "formyl", "molecule": "CSCOc1cccc(C=O)c1", "product": "CSC[O] + O=Cc1c[c]ccc1", "bond_dissociation_enthalpy_kcal_per_mol": 99.8}
{"substituent": "acetoxy", "molecule": "CSCOc1cccc(OC(C)=O)c1", "product": "CSC[O] + CC(=O)Oc1c[c]ccc1", "bond_dissociation_enthalpy_kcal_per_mol": 100.1}
{"substituent": "acetamido", "molecule": "CSCOc1cccc(NC(C)=O)c1", "product": "CSC[O] + CC(=O)Nc1c[c]ccc1", "bond_dissociation_enthalpy_kcal_per_mol": 100.1}
{"substituent": "acetyl", "molecule": "CSCOc1cccc(C(C)=O)c1", "product": "CSC[O] + CC(=O)c1c[c]ccc1", "bond_dissociation_enthalpy_kcal_per_mol": 100.1}

{"substituent": "amino", "molecule": "Nc1c[nH]c2cc(-c3ccccc3)ccc12", "product": "Nc1[c][nH]c2cc(-c3ccccc3)ccc12 + [H]", "bond_dissociation_enthalpy_kcal_per_mol": 110.2}
{"substituent": "hydroxy", "molecule": "Oc1c[nH]c2cc(-c3ccccc3)ccc12", "product": "Oc1[c][nH]c2cc(-c3ccccc3)ccc12 + [H]", "bond_dissociation_enthalpy_kcal_per_mol": 111.9}
{"substituent": "methoxy", "molecule": "COc1c[nH]c2cc(-c3ccccc3)ccc12", "product": "COc1[c][nH]c2cc(-c3ccccc3)ccc12 + [H]", "bond_dissociation_enthalpy_kcal_per_mol": 114.0}
{"substituent": "carbamoyl", "molecule": "NC(=O)c1c[nH]c2cc(-c3ccccc3)ccc12", "product": "NC(=O)c1[c][nH]c2cc(-c3ccccc3)ccc12 + [H]", "bond_dissociation_enthalpy_kcal_per_mol": 118.6}
{"substituent": "acetyl", "molecule": "CC(=O)c1c[nH]c2cc(-c3ccccc3)ccc12", "product": "CC(=O)c1[c][nH]c2cc(-c3ccccc3)ccc12 + [H]", "bond_dissociation_enthalpy_kcal_per_mol": 118.7}
{"substituent": "cyclopropyl", "molecule": "c1ccc(-c2ccc3c(C4CC4)c[nH]c3c2)cc1", "product": "[c]1[nH]c2cc(-c3ccccc3)ccc2c1C1CC1 + [H]", "bond_dissociation_enthalpy_kcal_per_mol": 119.2}
{"substituent": "vinyl", "molecule": "C=Cc1c[nH]c2cc(-c3ccccc3)ccc12", "product": "C=Cc1[c][nH]c2cc(-c3ccccc3)ccc12 + [H]", "bond_dissociation_enthalpy_kcal_per_mol": 119.3}
{"substituent": "formyl", "molecule": "O=Cc1c[nH]c2cc(-c3ccccc3)ccc12", "product": "O=Cc1[c][nH]c2cc(-c3ccccc3)ccc12 + [H]", "bond_dissociation_enthalpy_kcal_per_mol": 119.4}
{"substituent": "ethynyl", "molecule": "C#Cc1c[nH]c2cc(-c3ccccc3)ccc12", "product": "C#Cc1[c][nH]c2cc(-c3ccccc3)ccc12 + [H]", "bond_dissociation_enthalpy_kcal_per_mol": 120.1}
{"substituent": "mercapto", "molecule": "Sc1c[nH]c2cc(-c3ccccc3)ccc12", "product": "Sc1[c][nH]c2cc(-c3ccccc3)ccc12 + [H]", "bond_dissociation_enthalpy_kcal_per_mol": 120.1}
{"substituent": "carboxy", "molecule": "O=C(O)c1c[nH]c2cc(-c3ccccc3)ccc12", "product": "O=C(O)c1[c][nH]c2cc(-c3ccccc3)ccc12 + [H]", "bond_dissociation_enthalpy_kcal_per_mol": 120.3}
{"substituent": "bromo", "molecule": "Brc1c[nH]c2cc(-c3ccccc3)ccc12", "product": "Brc1[c][nH]c2cc(-c3ccccc3)ccc12 + [H]", "bond_dissociation_enthalpy_kcal_per_mol": 120.7}

### Imine formation with methylamine with CN

{"substituent": "carboxy", "molecule": "O=C(O)CC(=O)CO", "product": "CN=C(CO)CC(=O)O + O", "reaction_enthalpy_kcal_per_mol": -2.5}
{"substituent": "methylsulfinyl", "molecule": "CS(=O)CC(=O)CO", "product": "CN=C(CO)CS(C)=O + O", "reaction_enthalpy_kcal_per_mol": -2.3}
{"substituent": "methoxycarbonyl", "molecule": "COC(=O)CC(=O)CO", "product": "CN=C(CO)CC(=O)OC + O", "reaction_enthalpy_kcal_per_mol": -2.3}
{"substituent": "isopropenyl", "molecule": "C=C(C)CC(=O)CO", "product": "C=C(C)CC(CO)=NC + O", "reaction_enthalpy_kcal_per_mol": -2.0}
{"substituent": "benzyl", "molecule": "O=C(CO)CCc1ccccc1", "product": "CN=C(CO)CCc1ccccc1 + O", "reaction_enthalpy_kcal_per_mol": -1.5}
{"substituent": "fluoro", "molecule": "O=C(CO)CF", "product": "CN=C(CO)CF + O", "reaction_enthalpy_kcal_per_mol": -1.5}
{"substituent": "dimethylamino", "molecule": "CN(C)CC(=O)CO", "product": "CN=C(CO)CN(C)C + O", "reaction_enthalpy_kcal_per_mol": -1.4}
{"substituent": "phenyl", "molecule": "O=C(CO)Cc1ccccc1", "product": "CN=C(CO)Cc1ccccc1 + O", "reaction_enthalpy_kcal_per_mol": -0.9}
{"substituent": "phosphonooxy", "molecule": "O=C(CO)COP(=O)(O)O", "product": "CN=C(CO)COP(=O)(O)O + O", "reaction_enthalpy_kcal_per_mol": -0.9}
{"substituent": "methyl", "molecule": "CCC(=O)CO", "product": "CCC(CO)=NC + O", "reaction_enthalpy_kcal_per_mol": -0.7}
{"substituent": "methylthio", "molecule": "CSCC(=O)CO", "product": "CN=C(CO)CSC + O", "reaction_enthalpy_kcal_per_mol": -0.2}
{"substituent": "amino", "molecule": "NCC(=O)CO", "product": "CN=C(CN)CO + O", "reaction_enthalpy_kcal_per_mol": 0.9}